Bonds broken and formed, computed (gas phase, 298.15 K, bond dissociation enthalpies in kcal/mol, ±0.6 kcal/mol):

CS(=O)(=O)c1ccc2c(C#N)c[nH]c2c1 + [H][H] -> CS(=O)(=O)c1ccc2cc[nH]c2c1 + C#N; broken C-C in CS(=O)(=O)c1ccc2c(C#N)c[nH]c2c1 141.9, H-H in [H][H] 104.1; formed C-H in CS(=O)(=O)c1ccc2cc[nH]c2c1 120.3, C-H in C#N 126.3; ΔH 246.0 - 246.6 = -0.6 kcal/mol